## Tautomers (calculated, isolated molecules, 298.15 K, from a machine-learned potential, ±0.018 eV)

tautomer A         tautomer B         ΔH (A to B) (eV)  ΔG (A to B) (eV)  B at equilibrium (%)
C=C(O)C=CC(F)(F)F  CC(=O)C=CC(F)(F)F  -0.334            -0.359            >99
CC(=O)C=CN=C(C)O   CC(=O)C=CNC(C)=O   -0.784            -0.765            >99
C=C(O)CC=NC(C)=O   CC(=O)C=CNC(C)=O   -1.080            -1.128            >99
C=C(O)C=CN=C(C)O   CC(=O)C=CNC(C)=O   -1.241            -1.254            >99
C=C(O)CC=NC(=C)O   CC(=O)C=CNC(C)=O   -1.785            -1.838            >99